**Computed reaction thermochemistry (isolated molecules, 298.15 K, ±3 kJ/mol)**

reaction: ΔH (kJ/mol); ΔG (kJ/mol); log10 K
O=C1CC(C(=O)O)C(=O)O1 + CN -> CNC(=O)C1CC(=O)OC1=O + O: -50; -45; 8.0
O=C1CC(C(=O)O)C(=O)O1 -> O=C1CCC(=O)O1 + O=C=O: -41; -86; 15.0
O=C1CC(C(F)F)C(=O)O1 + ClCl -> O=C1OC(=O)C(C(F)F)C1Cl + Cl: -92; -89; 15.6
O=C1CC(C(F)F)C(=O)O1 + ClCl -> O=C1CC(C(F)(F)Cl)C(=O)O1 + Cl: -114; -109; 19.2
O=C1CC(C2CCC2)C(=O)O1 + ClCl -> O=C1CC(C2CCC2Cl)C(=O)O1 + Cl: -134; -132; 23.0
O=C1CC(C2CCC2)C(=O)O1 + [H][H] -> CCC(C)C1CC(=O)OC1=O: -147; -116; 20.4